Tautomers, calculated (isolated molecules, 298.15 K, ±0.3 kcal/mol)

tautomer A: tautomer B, ΔH (A to B) (kcal/mol), ΔG (A to B) (kcal/mol), B at equilibrium (%)
OC(O)=CC1CS1: O=C(O)CC1CS1, -20.8, -21.5, >99